Proton affinities, computed (gas phase, 298.15 K, from a machine-learned potential, ±2 kJ/mol):

COCCBC(C)=O

ion formed: atom | proton affinity (kJ/mol)
C[OH+]CCBC(C)=O: O | 792.2

C#Cc1cc(C(F)(F)F)cc(Br)n1

C#Cc1cc(C(F)(F)F)cc(Br)[nH+]1: N | 879.5

CC(C)(C)CC(=O)NCS(C)(=O)=O

CC(C)(C)CC(=[OH+])NCS(C)(=O)=O: O | 891.0